Conformers (calculated, gas phase, atoms numbered as in the SMILES, hydrogens last, from a machine-learned potential, ±0.4 kJ/mol)

COCN(C)C(=O)CS:

conformer: shape | ΔE (kJ/mol)
1: C1-O2-C3-N4 -68°; O2-C3-N4-C5 -60°; C3-N4-C6-O7 7°; N4-C6-C8-S9 82°; C6-C8-S9-H20 61° | 0.0
2: C1-O2-C3-N4 -64°; O2-C3-N4-C5 111°; C3-N4-C6-O7 -175°; N4-C6-C8-S9 -88°; C6-C8-S9-H20 -55° | 0.6
3: C1-O2-C3-N4 -70°; O2-C3-N4-C5 -70°; C3-N4-C6-O7 173°; N4-C6-C8-S9 85°; C6-C8-S9-H20 55° | 2.1
4: C1-O2-C3-N4 -70°; O2-C3-N4-C5 -63°; C3-N4-C6-O7 7°; N4-C6-C8-S9 172°; C6-C8-S9-H20 12° | 2.8
5: C1-O2-C3-N4 61°; O2-C3-N4-C5 -116°; C3-N4-C6-O7 174°; N4-C6-C8-S9 -99°; C6-C8-S9-H20 -59° | 4.8

NN(/C=N/O)/C(=N/c1nnn[nH]1)c1cocc1F:

1: H19-N1-N2-C3 -50°; N1-N2-C3-N4 -1°; C3-N4-O5-H22 -179°; N1-N2-C6-N7 -166°; C6-N7-C8-N9 -52° | 0.0
2: H19-N1-N2-C3 63°; N1-N2-C3-N4 2°; C3-N4-O5-H22 179°; N1-N2-C6-N7 -163°; C6-N7-C8-N9 43° | 5.3
3: H19-N1-N2-C3 -54°; N1-N2-C3-N4 -1°; C3-N4-O5-H22 180°; N1-N2-C6-N7 162°; C6-N7-C8-N9 -39° | 6.8
4: H19-N1-N2-C3 159°; N1-N2-C3-N4 -8°; C3-N4-O5-H22 -179°; N1-N2-C6-N7 2°; C6-N7-C8-N9 -34° | 10.7